Computed positions (Å), relaxed molecules. Atoms in the order of the SMILES, hydrogens last

atom x y z
C1 -1.11 2.55 0.87
C2 0.02 1.55 0.71
C3 -0.47 0.10 0.71
C4 -1.18 -0.32 -0.58
C5 -0.08 -0.98 -1.44
C6 0.73 -1.77 -0.42
N7 2.03 -2.21 -0.89
C8 0.73 -0.85 0.79
O9 1.59 -0.83 1.64
H10 -0.73 3.57 0.84
H11 -1.62 2.41 1.82
H12 -1.85 2.45 0.07
H13 0.57 1.74 -0.22
H14 0.74 1.66 1.53
H15 -1.09 -0.05 1.60
H16 -1.65 0.52 -1.09
H17 -1.96 -1.06 -0.37
H18 -0.47 -1.59 -2.24
H19 0.56 -0.21 -1.89
H20 0.15 -2.65 -0.13
H21 2.54 -2.61 -0.11
H22 2.56 -1.41 -1.19

SMILES: CC[C@H]1CC[C@@H](N)C1=O


atom x y z
C1 0.15 1.07 -1.67
C2 0.96 0.08 -0.84
C3 0.10 -1.03 -0.33
O4 0.56 -1.78 0.80
C5 -0.63 -0.99 0.94
C6 -0.52 0.15 1.90
F7 -1.54 1.06 1.64
H8 -0.35 0.57 -2.50
H9 -0.62 1.55 -1.05
H10 0.79 1.85 -2.08
H11 1.76 -0.35 -1.45
H12 1.45 0.59 -0.01
H13 -0.34 -1.65 -1.10
H14 -1.54 -1.57 1.02
H15 0.43 0.66 1.81
H16 -0.65 -0.20 2.93

SMILES: CC[C@H]1O[C@H]1CF


atom x y z
C1 1.90 2.98 -3.43
C2 1.91 1.52 -3.09
O3 2.09 0.63 -3.88
O4 1.70 1.33 -1.78
C5 1.69 -0.06 -1.34
C6 0.36 -0.68 -1.65
C7 -0.44 -1.19 -0.71
C8 -0.13 -1.18 0.75
C9 -1.25 -0.48 1.53
C10 -1.25 -0.58 3.07
C11 -2.79 -0.68 3.01
C12 -2.66 -1.12 1.53
C13 1.19 -0.54 1.05
C14 2.00 -0.03 0.12
H15 2.58 3.52 -2.78
H16 0.90 3.38 -3.25
H17 2.17 3.12 -4.47
H18 2.48 -0.57 -1.89
H19 0.09 -0.71 -2.70
H20 -1.38 -1.63 -1.01
H21 -0.11 -2.22 1.11
H22 -1.31 0.56 1.21
H23 -0.81 0.24 3.63
H24 -0.81 -1.52 3.39
H25 -3.28 -1.37 3.70
H26 -3.26 0.30 3.09
H27 -2.58 -2.21 1.45
H28 -3.39 -0.76 0.82
H29 1.48 -0.49 2.09
H30 2.93 0.43 0.40

SMILES: CC(=O)O[C@@H]1C=C[C@H](C2CCC2)C=C1